Geometry, calculated (isolated molecules, Å, at the energy minimum):

24
C11H12O
H 1.5451 -3.8630 3.2401
C 1.5423 -1.7858 3.0727
C -0.7127 0.4590 -2.0485
C -0.5664 1.5939 -1.2609
H -0.6632 2.5832 -1.6801
C -1.1296 1.7463 -3.9836
H 2.3417 -0.2173 1.9955
C -0.5749 -0.8066 -1.4718
H -0.6620 -0.4893 2.6579
C -0.2981 -0.9260 -0.1233
H -1.9498 2.3081 -3.5334
H -0.6903 -1.6772 -2.1014
C -0.2902 1.4515 0.1010
C -0.1549 0.2038 0.6902
H 0.1860 1.0484 2.6142
O -0.9886 0.4759 -3.3808
C 1.6247 -2.9075 3.7406
C 0.1418 0.0559 2.1621
C 1.4440 -0.6621 2.4111
H -0.1867 -1.9106 0.3127
H 1.7819 -2.9082 4.8106
H -0.2081 2.3258 -3.9029
H -0.1821 2.3418 0.7073
H -1.3496 1.5600 -5.0292
SMILES: C=C=CCc1ccc(OC)cc1